**Calculated bond lengths and angles of CC(C)[C@H]1C[C@H](C(=O)O)[C@@H](C(=O)O[C@H]2Cc3ccccc3S2)CN1 (isolated molecules, atoms numbered as in the SMILES, hydrogens last)**

bond	length (Å)
C1-C2	1.524
C2-C3	1.527
C2-C4	1.533
C4-C5	1.530
C5-C6	1.534
C6-C7	1.510
C7=O8	1.204
C7-O9	1.350
C6-C10	1.530
C10-C11	1.516
C11=O12	1.206
C11-O13	1.347
O13-C14	1.442
C14-C15	1.525
C15-C16	1.503
C16:C17	1.387
C17:C18	1.394
C18:C19	1.391
C19:C20	1.393
C20:C21	1.388
C21-S22	1.763
C10-C23	1.534
C23-N24	1.455
N24-C4	1.462
S22-C14	1.803
C21:C16	1.396

angle	value (degrees)
C1-C2-C3	110.1
C1-C2-C4	110.9
C3-C2-C4	112.9
C2-C4-C5	112.5
C2-C4-N24	111.0
C5-C4-N24	112.6
C4-C5-C6	111.4
C5-C6-C7	112.9
C5-C6-C10	110.4
C7-C6-C10	110.4
C6-C7-O8	126.0
C6-C7-O9	112.0
O8-C7-O9	122.0
C6-C10-C11	108.3